Conformers, calculated (isolated molecules, atoms numbered as in the SMILES, hydrogens last, ±0.1 kcal/mol):

COC(=O)[C@@H](O)/C=C\C(=O)CF:

| conformer | shape | ΔE (kcal/mol) |
| --- | --- | --- |
| 1 | C1-O2-C3-O4 1°; O2-C3-C5-O6 -177°; C3-C5-O6-H17 -5°; C3-C5-C7-C8 98°; C7-C8-C9-O10 -8°; hydrogen bond O6-H···O4 2.02 Å | 0.00 |
| 2 | C1-O2-C3-O4 0°; O2-C3-C5-O6 63°; C3-C5-O6-H17 -58°; C3-C5-C7-C8 68°; C7-C8-C9-O10 2° | 1.66 |
| 3 | C1-O2-C3-O4 3°; O2-C3-C5-O6 26°; C3-C5-O6-H17 55°; C3-C5-C7-C8 -59°; C7-C8-C9-O10 -18°; hydrogen bond O6-H···O10 2.00 Å | 1.91 |

COC(=O)[C@@H](O)/C=C/C(=O)F:

| conformer | shape | ΔE (kcal/mol) |
| --- | --- | --- |
| 1 | C1-O2-C3-O4 -1°; O2-C3-C5-O6 178°; C3-C5-O6-H16 2°; C3-C5-C7-C8 -119°; C7-C8-C9-O10 -180°; hydrogen bond O6-H···O4 2.04 Å | 0.00 |
| 2 | C1-O2-C3-O4 -1°; O2-C3-C5-O6 176°; C3-C5-O6-H16 2°; C3-C5-C7-C8 110°; C7-C8-C9-O10 179°; hydrogen bond O6-H···O4 2.04 Å | 1.68 |
| 3 | C1-O2-C3-O4 -1°; O2-C3-C5-O6 161°; C3-C5-O6-H16 23°; C3-C5-C7-C8 12°; C7-C8-C9-O10 179°; hydrogen bond O6-H···O4 2.12 Å | 2.74 |
| 4 | C1-O2-C3-O4 0°; O2-C3-C5-O6 5°; C3-C5-O6-H16 -13°; C3-C5-C7-C8 -128°; C7-C8-C9-O10 -1° | 3.06 |
| 5 | C1-O2-C3-O4 1°; O2-C3-C5-O6 31°; C3-C5-O6-H16 -36°; C3-C5-C7-C8 114°; C7-C8-C9-O10 -180° | 4.87 |

COC(=O)[C@@H](O)/C=C\C(=O)F:

| conformer | shape | ΔE (kcal/mol) |
| --- | --- | --- |
| 1 | C1-O2-C3-O4 1°; O2-C3-C5-O6 -176°; C3-C5-O6-H16 -6°; C3-C5-C7-C8 95°; C7-C8-C9-O10 -1°; hydrogen bond O6-H···O4 2.03 Å | 0.00 |
| 2 | C1-O2-C3-O4 0°; O2-C3-C5-O6 179°; C3-C5-O6-H16 -1°; C3-C5-C7-C8 88°; C7-C8-C9-O10 -168°; hydrogen bond O6-H···O4 2.03 Å | 1.17 |
| 3 | C1-O2-C3-O4 0°; O2-C3-C5-O6 50°; C3-C5-O6-H16 -52°; C3-C5-C7-C8 73°; C7-C8-C9-O10 2° | 2.18 |
| 4 | C1-O2-C3-O4 3°; O2-C3-C5-O6 19°; C3-C5-O6-H16 50°; C3-C5-C7-C8 -66°; C7-C8-C9-O10 -7°; hydrogen bond O6-H···O10 2.04 Å | 3.11 |